# Proton affinities, computed (gas phase, 298.15 K, machine-learned potential, ±2 kJ/mol)

## NC(=O)NB(O)O

| ion formed | atom | proton affinity (kJ/mol) |
| --- | --- | --- |
| NC(=[OH+])NB(O)O | O | 888 |

## NC(=O)NC(=O)NC1CO1

| ion formed | atom | proton affinity (kJ/mol) |
| --- | --- | --- |
| NC(=[OH+])NC(=O)NC1CO1 | O | 906 |
| NC(=O)NC(=[OH+])NC1CO1 | O | 905 |